Calculated conformers (gas phase, atoms numbered as in the SMILES, hydrogens last, from a machine-learned potential, ±0.4 kJ/mol)

CC[C@H](O)[C@@H](O)CCC(=O)O:

conformer: shape, energy above the lowest (kJ/mol)
1: C1-C2-C3-O4 -57°; C2-C3-O4-H18 -166°; C2-C3-C5-O6 170°; C3-C5-O6-H20 164°; C3-C5-C7-C8 -72°; hydrogen bond O4-H···O6 2.07 Å; hydrogen bond O6-H···O10 2.05 Å, 0.0
2: C1-C2-C3-O4 -57°; C2-C3-O4-H18 -49°; C2-C3-C5-O6 176°; C3-C5-O6-H20 -39°; C3-C5-C7-C8 -176°; hydrogen bond O6-H···O4 2.14 Å, 0.1
3: C1-C2-C3-O4 65°; C2-C3-O4-H18 -80°; C2-C3-C5-O6 82°; C3-C5-O6-H20 106°; C3-C5-C7-C8 -45°; hydrogen bond O4-H···O6 2.12 Å; hydrogen bond O6-H···O10 1.84 Å, 1.0
4: C1-C2-C3-O4 -174°; C2-C3-O4-H18 -78°; C2-C3-C5-O6 67°; C3-C5-O6-H20 -78°; C3-C5-C7-C8 179°; hydrogen bond O4-H···O6 2.29 Å, 3.8
5: C1-C2-C3-O4 -173°; C2-C3-O4-H18 151°; C2-C3-C5-O6 70°; C3-C5-O6-H20 31°; C3-C5-C7-C8 -78°; hydrogen bond O4-H···O10 1.88 Å; hydrogen bond O6-H···O4 2.10 Å, 4.9

CC[C@H](O)[C@H](O)CCC(C)=O:

1: C1-C2-C3-O4 -62°; C2-C3-O4-H18 160°; C2-C3-C5-O6 -63°; C3-C5-O6-H20 65°; C3-C5-C7-C8 65°; hydrogen bond O4-H···O11 1.92 Å, 0.0
2: C1-C2-C3-O4 -175°; C2-C3-O4-H18 -174°; C2-C3-C5-O6 174°; C3-C5-O6-H20 -133°; C3-C5-C7-C8 56°; hydrogen bond O4-H···O6 2.14 Å; hydrogen bond O6-H···O11 1.88 Å, 0.6
3: C1-C2-C3-O4 -66°; C2-C3-O4-H18 -169°; C2-C3-C5-O6 177°; C3-C5-O6-H20 73°; C3-C5-C7-C8 176°; hydrogen bond O4-H···O6 2.25 Å, 5.4
4: C1-C2-C3-O4 -59°; C2-C3-O4-H18 53°; C2-C3-C5-O6 65°; C3-C5-O6-H20 49°; C3-C5-C7-C8 -172°; hydrogen bond O6-H···O4 2.21 Å, 5.6
5: C1-C2-C3-O4 -58°; C2-C3-O4-H18 -81°; C2-C3-C5-O6 67°; C3-C5-O6-H20 164°; C3-C5-C7-C8 -164°; hydrogen bond O4-H···O6 2.17 Å; hydrogen bond O6-H···O11 1.97 Å, 7.6

CC[C@H](O)[C@@H](O)CCC(C)=O:

1: C1-C2-C3-O4 -57°; C2-C3-O4-H18 -72°; C2-C3-C5-O6 74°; C3-C5-O6-H20 106°; C3-C5-C7-C8 -42°; hydrogen bond O4-H···O6 2.19 Å; hydrogen bond O6-H···O11 1.85 Å, 0.0
2: C1-C2-C3-O4 -59°; C2-C3-O4-H18 -50°; C2-C3-C5-O6 176°; C3-C5-O6-H20 -38°; C3-C5-C7-C8 -174°; hydrogen bond O6-H···O4 2.14 Å, 7.0
3: C1-C2-C3-O4 -177°; C2-C3-O4-H18 40°; C2-C3-C5-O6 62°; C3-C5-O6-H20 48°; C3-C5-C7-C8 176°; hydrogen bond O6-H···O4 2.24 Å, 8.5
4: C1-C2-C3-O4 62°; C2-C3-O4-H18 171°; C2-C3-C5-O6 97°; C3-C5-O6-H20 4°; C3-C5-C7-C8 -52°; hydrogen bond O4-H···O11 1.94 Å; hydrogen bond O6-H···O4 1.97 Å, 9.5
5: C1-C2-C3-O4 68°; C2-C3-O4-H18 -165°; C2-C3-C5-O6 176°; C3-C5-O6-H20 69°; C3-C5-C7-C8 179°; hydrogen bond O4-H···O6 2.20 Å, 13.5

CC[C@H](O)[C@@H](O)CCO:

1: C1-C2-C3-O4 -58°; C2-C3-O4-H16 -166°; C2-C3-C5-O6 169°; C3-C5-O6-H18 166°; C3-C5-C7-C8 172°; hydrogen bond O4-H···O6 2.06 Å; hydrogen bond O6-H···O9 1.93 Å, 0.0
2: C1-C2-C3-O4 -57°; C2-C3-O4-H16 -163°; C2-C3-C5-O6 172°; C3-C5-O6-H18 83°; C3-C5-C7-C8 -52°; hydrogen bond O4-H···O6 2.13 Å; hydrogen bond O6-H···O9 1.97 Å, 1.7
3: C1-C2-C3-O4 61°; C2-C3-O4-H16 163°; C2-C3-C5-O6 83°; C3-C5-O6-H18 22°; C3-C5-C7-C8 -70°; hydrogen bond O4-H···O9 1.87 Å; hydrogen bond O6-H···O4 2.02 Å, 4.0
4: C1-C2-C3-O4 65°; C2-C3-O4-H16 -165°; C2-C3-C5-O6 174°; C3-C5-O6-H18 83°; C3-C5-C7-C8 -52°; hydrogen bond O4-H···O6 2.16 Å; hydrogen bond O6-H···O9 1.97 Å, 4.0
5: C1-C2-C3-O4 -176°; C2-C3-O4-H16 41°; C2-C3-C5-O6 62°; C3-C5-O6-H18 47°; C3-C5-C7-C8 176°; hydrogen bond O6-H···O4 2.21 Å; hydrogen bond O9-H···O6 2.00 Å, 4.0